**Heats of reaction (computed, isolated molecules, 298.15 K, ±4 kJ/mol)**

reaction: type; reaction enthalpy (kJ/mol)
- CC(=O)Nc1c[nH]c2cc(S(C)(=O)=O)ccc12 + ClCl ⇌ CC(=O)Nc1c(Cl)[nH]c2cc(S(C)(=O)=O)ccc12 + Cl: chlorination of the aromatic ring; -105.3
- CC(=O)Nc1c[nH]c2cc(S(C)(=O)=O)ccc12 + O[N+](=O)[O-] ⇌ CC(=O)Nc1c[nH]c2c([N+](=O)[O-])c(S(C)(=O)=O)ccc12 + O: nitration of the aromatic ring with nitric acid; -98.4
- COC(=O)c1cc(Br)nc(S(C)(=O)=O)n1 + ClCl ⇌ COC(=O)c1cc(Br)nc(S(=O)(=O)CCl)n1 + Cl: chlorination of a saturated carbon; -93.8
- COC(=O)c1cc(Br)nc(S(C)(=O)=O)n1 + Cl ⇌ COC(=O)c1cc(Cl)nc(S(C)(=O)=O)n1 + Br: exchange of bromine for chlorine; 1.9